# Vibrations, computed (isolated molecules, harmonic)

## CC(C)(C)CN(C[C@H]1CCCC[C@H]2OCC[C@@H]12)c1nnsc1C#N, C18H28N4OS

Vibrational wavenumbers, cm⁻¹: 12, 21, 44, 48, 48, 65, 72, 103, 122, 144, 154, 168, 219, 226, 233, 237, 244, 274, 276, 292, 300, 307, 312, 316, 346, 372, 382, 386, 408, 428, 444, 469, 487, 502, 520, 552, 557, 577, 588, 639, 657, 678, 700, 718, 751, 757, 821, 847, 852, 863, 886, 894, 903, 921, 935, 947, 955, 959, 962, 965, 976, 992, 1012, 1034, 1054, 1057, 1070, 1072, 1088, 1113, 1119, 1132, 1148, 1162, 1169, 1189, 1206, 1237, 1246, 1251, 1257, 1261, 1287, 1296, 1299, 1305, 1313, 1321, 1327, 1334, 1344, 1361, 1366, 1381, 1386, 1388, 1395, 1399, 1400, 1404, 1405, 1413, 1417, 1420, 1433, 1442, 1481, 1484, 1485, 1486, 1492, 1493, 1494, 1499, 1502, 1503, 1513, 1515, 1525, 1527, 1595, 2258, 2959, 2995, 3008, 3016, 3021, 3022, 3024, 3029, 3030, 3040, 3043, 3056, 3060, 3062, 3063, 3072, 3075, 3094, 3096, 3099, 3101, 3106, 3109, 3111, 3114, 3115, 3125, 3144
Zero-point energy: 281.9 kcal/mol
Entropy at 298.15 K (vibrations below 60 cm^-1 counted as 60): 672.4 J/(mol K)
Rotational constants (GHz): 0.283, 0.176, 0.136

## CC(C)(C)CN(C[C@H]1CCCC[C@@H]2OCC[C@H]12)c1nnsc1C#N, C18H28N4OS

Vibrational wavenumbers, cm⁻¹: 23, 27, 38, 46, 53, 74, 90, 95, 128, 142, 151, 188, 195, 219, 222, 237, 241, 273, 275, 296, 306, 309, 319, 321, 348, 371, 377, 385, 423, 433, 437, 451, 471, 504, 528, 548, 552, 578, 598, 658, 669, 688, 716, 721, 752, 779, 799, 848, 856, 861, 877, 886, 909, 920, 945, 948, 954, 956, 959, 962, 988, 993, 1025, 1043, 1053, 1061, 1072, 1081, 1086, 1102, 1114, 1138, 1142, 1159, 1182, 1197, 1200, 1230, 1243, 1250, 1262, 1272, 1277, 1286, 1293, 1294, 1307, 1312, 1314, 1342, 1349, 1357, 1363, 1380, 1382, 1385, 1391, 1395, 1401, 1403, 1404, 1409, 1414, 1420, 1433, 1438, 1482, 1484, 1489, 1491, 1494, 1495, 1498, 1503, 1505, 1513, 1515, 1517, 1526, 1528, 1603, 2256, 2945, 2993, 3016, 3018, 3023, 3025, 3025, 3030, 3039, 3046, 3050, 3050, 3060, 3062, 3065, 3076, 3086, 3093, 3098, 3100, 3102, 3107, 3110, 3110, 3113, 3114, 3117, 3125
Zero-point energy: 282.0 kcal/mol
Entropy at 298.15 K (vibrations below 60 cm^-1 counted as 60): 670.4 J/(mol K)
Rotational constants (GHz): 0.320, 0.147, 0.130

## CC(C)(C)CN(C[C@H]1CCCC[C@@H]2OCC[C@@H]12)c1nnsc1C#N, C18H28N4OS

Vibrational wavenumbers, cm⁻¹: 24, 31, 36, 50, 52, 74, 82, 104, 127, 142, 152, 179, 187, 221, 228, 235, 243, 264, 281, 290, 300, 319, 321, 330, 364, 375, 384, 395, 408, 438, 446, 471, 482, 492, 507, 536, 551, 556, 601, 657, 668, 677, 694, 718, 743, 753, 806, 822, 852, 864, 881, 907, 915, 933, 942, 944, 956, 958, 961, 962, 979, 1016, 1028, 1042, 1054, 1061, 1064, 1077, 1101, 1102, 1113, 1128, 1137, 1162, 1179, 1186, 1214, 1229, 1237, 1248, 1251, 1274, 1286, 1291, 1294, 1297, 1308, 1312, 1324, 1335, 1343, 1353, 1361, 1372, 1378, 1382, 1389, 1390, 1396, 1403, 1404, 1411, 1417, 1431, 1433, 1443, 1483, 1489, 1490, 1494, 1494, 1498, 1499, 1500, 1512, 1513, 1515, 1518, 1526, 1528, 1607, 2257, 2979, 2987, 3017, 3020, 3021, 3024, 3030, 3031, 3036, 3042, 3044, 3047, 3062, 3066, 3068, 3073, 3076, 3094, 3096, 3099, 3102, 3107, 3110, 3113, 3115, 3117, 3126, 3141
Zero-point energy: 282.0 kcal/mol
Entropy at 298.15 K (vibrations below 60 cm^-1 counted as 60): 670.5 J/(mol K)
Rotational constants (GHz): 0.318, 0.152, 0.128

## CSCC[C@H](Cl)CCl, C5H10Cl2S

Vibrational wavenumbers, cm⁻¹: 33, 41, 88, 116, 171, 176, 224, 232, 298, 321, 389, 514, 677, 713, 754, 765, 839, 884, 966, 982, 1000, 1034, 1075, 1129, 1169, 1178, 1233, 1288, 1307, 1335, 1350, 1362, 1413, 1477, 1478, 1487, 1492, 1492, 3040, 3042, 3049, 3090, 3096, 3102, 3118, 3129, 3147, 3169
Zero-point energy: 90.7 kcal/mol
Entropy at 298.15 K (vibrations below 60 cm^-1 counted as 60): 432.2 J/(mol K)
Rotational constants (GHz): 1.506, 0.627, 0.484

## CC(C)[C@H](C#N)C[N+](=O)[O-], C6H10N2O2

Vibrational wavenumbers, cm⁻¹: 39, 57, 84, 128, 139, 213, 240, 262, 275, 359, 385, 435, 466, 530, 614, 661, 731, 780, 923, 939, 942, 971, 983, 1026, 1104, 1127, 1173, 1217, 1232, 1295, 1333, 1363, 1378, 1395, 1413, 1416, 1434, 1484, 1497, 1505, 1517, 1523, 1618, 2293, 3037, 3038, 3045, 3076, 3110, 3113, 3117, 3123, 3126, 3188
Zero-point energy: 102.2 kcal/mol
Entropy at 298.15 K (vibrations below 60 cm^-1 counted as 60): 430.3 J/(mol K)
Rotational constants (GHz): 1.891, 0.926, 0.805

## CS[C@H](O)C(=O)CS(C)(=O)=O, C5H10O4S2

Vibrational wavenumbers, cm⁻¹: 35, 51, 66, 90, 132, 148, 171, 188, 216, 264, 266, 314, 350, 398, 430, 452, 471, 501, 586, 680, 703, 734, 759, 825, 863, 928, 978, 982, 990, 992, 1074, 1122, 1186, 1202, 1227, 1279, 1315, 1359, 1359, 1386, 1441, 1449, 1459, 1464, 1475, 1494, 1746, 3052, 3065, 3086, 3088, 3144, 3156, 3158, 3171, 3183, 3719
Zero-point energy: 99.2 kcal/mol
Entropy at 298.15 K (vibrations below 60 cm^-1 counted as 60): 480.4 J/(mol K)
Rotational constants (GHz): 1.690, 0.471, 0.450